**Conformers of C1CC[C@H]2[C@@H](C1)C[C@@H]2CNC1CC1, computed (isolated molecules, atoms numbered as in the SMILES, hydrogens last, ±0.4 kJ/mol)**

{"conformer": "1", "shape": "C7-C8-C9-N10 72°; C8-C9-N10-C11 179°; C9-N10-C11-C12 158°", "relative_energy_kj_per_mol": 0.00}
{"conformer": "2", "shape": "C7-C8-C9-N10 -168°; C8-C9-N10-C11 -70°; C9-N10-C11-C12 167°", "relative_energy_kj_per_mol": 0.85}
{"conformer": "3", "shape": "C7-C8-C9-N10 -169°; C8-C9-N10-C11 -65°; C9-N10-C11-C12 -85°", "relative_energy_kj_per_mol": 2.03}
{"conformer": "4", "shape": "C7-C8-C9-N10 87°; C8-C9-N10-C11 -73°; C9-N10-C11-C12 166°", "relative_energy_kj_per_mol": 6.49}
{"conformer": "5", "shape": "C7-C8-C9-N10 -169°; C8-C9-N10-C11 -178°; C9-N10-C11-C12 144°", "relative_energy_kj_per_mol": 7.84}